Tautomers (computed, isolated molecules, 298.15 K, ±1.4 kJ/mol)

tautomer A,tautomer B,ΔH (A to B) (kJ/mol),ΔG (A to B) (kJ/mol)
O=C(F)CC1CO1,OC(F)=CC1CO1,75.2,79.5
O=C(F)CCF,OC(F)=CCF,93.4,95.4
O=C(F)COC(F)(F)F,OC(F)=COC(F)(F)F,90.8,91.4
O=C(F)CS,OC(F)=CS,74.1,78.1
O=C(F)CS,OC(F)C=S,89.8,93.6
O=C(F)Cc1cccs1,OC(F)=Cc1cccs1,78.1,80.2
C#CCCC(N)=O,C#CCC=C(N)O,97.4,102.0
C#CCCC(N)=O,C#CCCC(=N)O,49.3,55.6